Conformers (calculated, isolated molecules, atoms numbered as in the SMILES, hydrogens last, machine-learned potential, ±0.1 kcal/mol):

Nc1cccc2ccc(-c3ccccc3)cc12

{"conformer": "1", "shape": "H18-N1-C2-C3 -145°; C8-C9-C10-C11 -141°", "relative_energy_kcal_per_mol": 0.00}
{"conformer": "2", "shape": "H18-N1-C2-C3 -145°; C8-C9-C10-C11 142°", "relative_energy_kcal_per_mol": 0.14}

Nc1cccc2ccc(C(=O)O)cc12

{"conformer": "1", "shape": "H15-N1-C2-C3 -18°; C8-C9-C10-O11 -1°; C9-C10-O12-H22 179°", "relative_energy_kcal_per_mol": 0.00}
{"conformer": "2", "shape": "H15-N1-C2-C3 18°; C8-C9-C10-O11 -180°; C9-C10-O12-H22 -180°", "relative_energy_kcal_per_mol": 0.01}
{"conformer": "3", "shape": "H15-N1-C2-C3 -148°; C8-C9-C10-O11 161°; C9-C10-O12-H22 -7°", "relative_energy_kcal_per_mol": 5.89}

Nc1cccc2ccc(C3CC3)cc12

{"conformer": "1", "shape": "H15-N1-C2-C3 17°; C8-C9-C10-C11 34°", "relative_energy_kcal_per_mol": 0.00}
{"conformer": "2", "shape": "H15-N1-C2-C3 17°; C8-C9-C10-C11 145°", "relative_energy_kcal_per_mol": 0.38}
{"conformer": "3", "shape": "H15-N1-C2-C3 -144°; C8-C9-C10-C11 152°", "relative_energy_kcal_per_mol": 0.81}

Nc1cccc2ccc(Cc3ccccc3)cc12

{"conformer": "1", "shape": "H19-N1-C2-C3 147°; C8-C9-C10-C11 -170°; C9-C10-C11-C12 80°", "relative_energy_kcal_per_mol": 0.00}
{"conformer": "2", "shape": "H19-N1-C2-C3 18°; C8-C9-C10-C11 -60°; C9-C10-C11-C12 126°", "relative_energy_kcal_per_mol": 0.27}
{"conformer": "3", "shape": "H19-N1-C2-C3 144°; C8-C9-C10-C11 65°; C9-C10-C11-C12 63°", "relative_energy_kcal_per_mol": 0.28}
{"conformer": "4", "shape": "H19-N1-C2-C3 -16°; C8-C9-C10-C11 62°; C9-C10-C11-C12 39°", "relative_energy_kcal_per_mol": 0.29}
{"conformer": "5", "shape": "H19-N1-C2-C3 -142°; C8-C9-C10-C11 88°; C9-C10-C11-C12 90°", "relative_energy_kcal_per_mol": 0.99}

O=C(O)c1ccc2cccc(Br)c2c1

{"conformer": "1", "shape": "O1-C2-O3-H15 0°; O1-C2-C4-C5 0°", "relative_energy_kcal_per_mol": 0.00}
{"conformer": "2", "shape": "O1-C2-O3-H15 0°; O1-C2-C4-C5 180°", "relative_energy_kcal_per_mol": 0.42}
{"conformer": "3", "shape": "O1-C2-O3-H15 -173°; O1-C2-C4-C5 18°", "relative_energy_kcal_per_mol": 5.68}

O=C(O)c1ccc2cccc(C(=O)O)c2c1

{"conformer": "1", "shape": "O1-C2-O3-H17 0°; O1-C2-C4-C5 1°; C10-C11-C12-O13 -179°; C11-C12-O14-H23 -180°", "relative_energy_kcal_per_mol": 0.00}
{"conformer": "2", "shape": "O1-C2-O3-H17 0°; O1-C2-C4-C5 -180°; C10-C11-C12-O13 -180°; C11-C12-O14-H23 -180°", "relative_energy_kcal_per_mol": 0.72}
{"conformer": "3", "shape": "O1-C2-O3-H17 0°; O1-C2-C4-C5 0°; C10-C11-C12-O13 24°; C11-C12-O14-H23 178°", "relative_energy_kcal_per_mol": 1.16}
{"conformer": "4", "shape": "O1-C2-O3-H17 0°; O1-C2-C4-C5 180°; C10-C11-C12-O13 25°; C11-C12-O14-H23 179°", "relative_energy_kcal_per_mol": 1.43}
{"conformer": "5", "shape": "O1-C2-O3-H17 -175°; O1-C2-C4-C5 13°; C10-C11-C12-O13 166°; C11-C12-O14-H23 178°", "relative_energy_kcal_per_mol": 4.47}